**Computed isomers of C7H9NO3 (isolated molecules, 298.15 K, from a machine-learned potential, ±2 kJ/mol)**

| isomer | enthalpy above the lowest of these (kJ/mol) |
| --- | --- |
| NC(=O)CC(=O)/C=C/CC=O | 0 |
| NC(=O)C/C=C/C(=O)CC=O | 2 |
| C=CCC(=O)/C=C\C[N+](=O)[O-] | 352 |